## Computed enthalpies of homolysis (gas phase, 298.15 K, from a machine-learned potential, ±0.5 kcal/mol)

### C=C(C)CC(=O)OP(=O)(O)O

| bond | radicals formed | enthalpy of homolysis (kcal/mol) |
| --- | --- | --- |
| C-C | C=[C]CC(=O)OP(=O)(O)O + [CH3] (methyl radical) | 101.7 |
| C-C | C=[C]C + [CH2]C(=O)OP(=O)(O)O | 94.3 |
| C-C | [CH2]C(=C)C + O=[C]OP(=O)(O)O | 82.7 |
| C-O | C=C(C)C[C]=O + [O]P(=O)(O)O | 101.2 |
| O-P | C=C(C)CC([O])=O + O=[P](O)O | 110.4 |
| O-P | C=C(C)CC(=O)O[P](=O)O + [OH] (hydroxyl radical) | 123.5 |
| C-H | [CH]=C(C)CC(=O)OP(=O)(O)O + [H] (hydrogen atom) | 112.4 |
| C-H | [CH2]C(=C)CC(=O)OP(=O)(O)O + [H] (hydrogen atom) | 89.1 |
| C-H | C=C(C)[CH]C(=O)OP(=O)(O)O + [H] (hydrogen atom) | 82.7 |
| O-H | C=C(C)CC(=O)OP([O])(=O)O + [H] (hydrogen atom) | 116.2 |

### CC(=O)OCC(=O)Nc1cccc(N(C)C)c1

| bond | radicals formed | enthalpy of homolysis (kcal/mol) |
| --- | --- | --- |
| C-C | [CH3] (methyl radical) + CN(C)c1cccc(NC(=O)CO[C]=O)c1 | 95.0 |
| C-O | C[C]=O (acetyl radical) + CN(C)c1cccc(NC(=O)C[O])c1 | 97.7 |
| C-O | CC([O])=O + [CH2]C(=O)Nc1cccc(N(C)C)c1 | 84.1 |
| C-C | [CH2]OC(C)=O + CN(C)c1cccc(N[C]=O)c1 | 85.9 |
| C-N | CC(=O)OC[C]=O + CN(C)c1cccc([NH])c1 | 85.8 |
| C-N | CC(=O)OCC([NH])=O + CN(C)c1c[c]ccc1 | 112.2 |
| C-N | CC(=O)OCC(=O)Nc1c[c]ccc1 + C[N]C | 95.4 |
| C-N | C[N]c1cccc(NC(=O)COC(C)=O)c1 + [CH3] (methyl radical) | 70.4 |
| C-H | [CH2]C(=O)OCC(=O)Nc1cccc(N(C)C)c1 + [H] (hydrogen atom) | 98.8 |
| C-H | CC(=O)O[CH]C(=O)Nc1cccc(N(C)C)c1 + [H] (hydrogen atom) | 92.5 |
| N-H | CC(=O)OCC(=O)[N]c1cccc(N(C)C)c1 + [H] (hydrogen atom) | 96.0 |
| C-H | CC(=O)OCC(=O)Nc1[c]ccc(N(C)C)c1 + [H] (hydrogen atom) | 114.3 |
| C-H | CC(=O)OCC(=O)Nc1c[c]cc(N(C)C)c1 + [H] (hydrogen atom) | 112.6 |
| C-H | CC(=O)OCC(=O)Nc1cc[c]c(N(C)C)c1 + [H] (hydrogen atom) | 112.2 |
| C-H | [CH2]N(C)c1cccc(NC(=O)COC(C)=O)c1 + [H] (hydrogen atom) | 90.2 |
| C-H | CC(=O)OCC(=O)Nc1[c]c(N(C)C)ccc1 + [H] (hydrogen atom) | 111.6 |

### CC(=O)Oc1ccc(C#N)cn1

| bond | radicals formed | enthalpy of homolysis (kcal/mol) |
| --- | --- | --- |
| C-C | [CH3] (methyl radical) + N#Cc1ccc(O[C]=O)nc1 | 93.2 |
| C-O | C[C]=O (acetyl radical) + N#Cc1ccc([O])nc1 | 81.2 |
| C-O | CC([O])=O + N#Cc1cc[c]nc1 | 98.8 |
| C-C | CC(=O)Oc1cc[c]cn1 + [C]#N | 133.6 |
| C-H | [CH2]C(=O)Oc1ccc(C#N)cn1 + [H] (hydrogen atom) | 98.5 |
| C-H | CC(=O)Oc1[c]cc(C#N)cn1 + [H] (hydrogen atom) | 114.1 |
| C-H | CC(=O)Oc1c[c]c(C#N)cn1 + [H] (hydrogen atom) | 114.6 |
| C-H | CC(=O)Oc1ccc(C#N)[c]n1 + [H] (hydrogen atom) | 109.6 |

### Oc1ccc2cccc(Cc3ccccc3)c2c1

| bond | radicals formed | enthalpy of homolysis (kcal/mol) |
| --- | --- | --- |
| C-O | [OH] (hydroxyl radical) + [c]1ccc2cccc(Cc3ccccc3)c2c1 | 112.1 |
| C-C | Oc1ccc2ccc[c]c2c1 + [CH2]c1ccccc1 (benzyl radical) | 91.7 |
| C-C | [CH2]c1cccc2ccc(O)cc12 + [c]1ccccc1 (phenyl radical) | 90.4 |
| O-H | [O]c1ccc2cccc(Cc3ccccc3)c2c1 + [H] (hydrogen atom) | 85.5 |
| C-H | Oc1[c]cc2cccc(Cc3ccccc3)c2c1 + [H] (hydrogen atom) | 114.0 |
| C-H | Oc1c[c]c2cccc(Cc3ccccc3)c2c1 + [H] (hydrogen atom) | 113.1 |
| C-H | Oc1ccc2[c]ccc(Cc3ccccc3)c2c1 + [H] (hydrogen atom) | 113.2 |
| C-H | Oc1ccc2c[c]cc(Cc3ccccc3)c2c1 + [H] (hydrogen atom) | 113.0 |
| C-H | Oc1ccc2cc[c]c(Cc3ccccc3)c2c1 + [H] (hydrogen atom) | 112.5 |
| C-H | Oc1ccc2cccc([CH]c3ccccc3)c2c1 + [H] (hydrogen atom) | 83.9 |
| C-H | Oc1ccc2cccc(Cc3[c]cccc3)c2c1 + [H] (hydrogen atom) | 112.3 |
| C-H | Oc1ccc2cccc(Cc3c[c]ccc3)c2c1 + [H] (hydrogen atom) | 112.4 |
| C-H | Oc1ccc2cccc(Cc3cc[c]cc3)c2c1 + [H] (hydrogen atom) | 112.9 |
| C-H | Oc1[c]c2c(Cc3ccccc3)cccc2cc1 + [H] (hydrogen atom) | 113.0 |

### c1ccc(Cc2cccnc2)nc1

| bond | radicals formed | enthalpy of homolysis (kcal/mol) |
| --- | --- | --- |
| C-C | [c]1ccccn1 + [CH2]c1cccnc1 | 87.8 |
| C-C | [CH2]c1ccccn1 + [c]1cccnc1 | 92.9 |
| C-H | [c]1ccc(Cc2cccnc2)nc1 + [H] (hydrogen atom) | 113.6 |
| C-H | [c]1ccnc(Cc2cccnc2)c1 + [H] (hydrogen atom) | 112.0 |
| C-H | [c]1cccnc1Cc1cccnc1 + [H] (hydrogen atom) | 113.0 |
| C-H | [CH](c1cccnc1)c1ccccn1 + [H] (hydrogen atom) | 81.7 |
| C-H | [c]1ccncc1Cc1ccccn1 + [H] (hydrogen atom) | 112.4 |
| C-H | [c]1cncc(Cc2ccccn2)c1 + [H] (hydrogen atom) | 112.8 |
| C-H | [c]1ccc(Cc2ccccn2)cn1 + [H] (hydrogen atom) | 107.4 |
| C-H | [c]1ncccc1Cc1ccccn1 + [H] (hydrogen atom) | 106.9 |
| C-H | [c]1cccc(Cc2cccnc2)n1 + [H] (hydrogen atom) | 107.3 |

### COc1cc(F)ccn1

| bond | radicals formed | enthalpy of homolysis (kcal/mol) |
| --- | --- | --- |
| C-O | [CH3] (methyl radical) + [O]c1cc(F)ccn1 | 75.2 |
| C-O | C[O] (methoxy radical) + Fc1c[c]ncc1 | 105.0 |
| C-F | COc1c[c]ccn1 + [F] (fluorine atom) | 126.6 |
| C-H | [CH2]Oc1cc(F)ccn1 + [H] (hydrogen atom) | 98.7 |
| C-H | COc1[c]c(F)ccn1 + [H] (hydrogen atom) | 117.3 |
| C-H | COc1cc(F)[c]cn1 + [H] (hydrogen atom) | 117.0 |
| C-H | COc1cc(F)c[c]n1 + [H] (hydrogen atom) | 108.4 |

### Cc1ccc(C(C)C)nc1

| bond | radicals formed | enthalpy of homolysis (kcal/mol) |
| --- | --- | --- |
| C-C | [CH3] (methyl radical) + CC(C)c1cc[c]cn1 | 104.0 |
| C-C | Cc1cc[c]nc1 + C[CH]C (isopropyl radical) | 97.8 |
| C-C | C[CH]c1ccc(C)cn1 + [CH3] (methyl radical) | 76.9 |
| C-H | [CH2]c1ccc(C(C)C)nc1 + [H] (hydrogen atom) | 89.7 |
| C-H | Cc1[c]cc(C(C)C)nc1 + [H] (hydrogen atom) | 111.4 |
| C-H | Cc1c[c]c(C(C)C)nc1 + [H] (hydrogen atom) | 112.5 |
| C-H | C[C](C)c1ccc(C)cn1 + [H] (hydrogen atom) | 86.4 |
| C-H | [CH2]C(C)c1ccc(C)cn1 + [H] (hydrogen atom) | 102.0 |
| C-H | Cc1[c]nc(C(C)C)cc1 + [H] (hydrogen atom) | 106.3 |

### CCc1ccc(C(C)=O)[nH]1

| bond | radicals formed | enthalpy of homolysis (kcal/mol) |
| --- | --- | --- |
| C-C | [CH3] (methyl radical) + [CH2]c1ccc(C(C)=O)[nH]1 | 74.5 |
| C-C | [CH2]C (ethyl radical) + CC(=O)c1cc[c][nH]1 | 110.2 |
| C-C | CCc1cc[c][nH]1 + C[C]=O (acetyl radical) | 111.4 |
| C-C | CCc1ccc([C]=O)[nH]1 + [CH3] (methyl radical) | 87.1 |
| C-H | [CH2]Cc1ccc(C(C)=O)[nH]1 + [H] (hydrogen atom) | 101.4 |
| C-H | C[CH]c1ccc(C(C)=O)[nH]1 + [H] (hydrogen atom) | 84.4 |
| C-H | CCc1[c]cc(C(C)=O)[nH]1 + [H] (hydrogen atom) | 119.3 |
| C-H | CCc1c[c]c(C(C)=O)[nH]1 + [H] (hydrogen atom) | 119.1 |
| C-H | [CH2]C(=O)c1ccc(CC)[nH]1 + [H] (hydrogen atom) | 96.2 |
| N-H | CCC1=CC=C(C(C)=O)[N]1 + [H] (hydrogen atom) | 95.4 |